Conformers (calculated, isolated molecules, atoms numbered as in the SMILES, hydrogens last, from a machine-learned potential, ±0.1 kcal/mol)

**COCCCCCOC**

{"conformer": "1", "shape": "C1-O2-C3-C4 178°; O2-C3-C4-C5 -64°; C3-C4-C5-C6 -179°; C4-C5-C6-C7 -180°; C5-C6-C7-O8 -64°", "energy_above_the_lowest_kcal_per_mol": 0.00}
{"conformer": "2", "shape": "C1-O2-C3-C4 -180°; O2-C3-C4-C5 -57°; C3-C4-C5-C6 -57°; C4-C5-C6-C7 -57°; C5-C6-C7-O8 -57°", "energy_above_the_lowest_kcal_per_mol": 0.58}
{"conformer": "3", "shape": "C1-O2-C3-C4 179°; O2-C3-C4-C5 -77°; C3-C4-C5-C6 62°; C4-C5-C6-C7 58°; C5-C6-C7-O8 58°", "energy_above_the_lowest_kcal_per_mol": 0.82}
{"conformer": "4", "shape": "C1-O2-C3-C4 -179°; O2-C3-C4-C5 64°; C3-C4-C5-C6 -177°; C4-C5-C6-C7 -75°; C5-C6-C7-O8 69°", "energy_above_the_lowest_kcal_per_mol": 1.15}

**CS(=O)(=O)CCCCCC=O**

{"conformer": "1", "shape": "C1-S2-C5-C6 -66°; S2-C5-C6-C7 -176°; C5-C6-C7-C8 180°; C6-C7-C8-C9 176°; C7-C8-C9-C10 -72°", "energy_above_the_lowest_kcal_per_mol": 0.00}
{"conformer": "2", "shape": "C1-S2-C5-C6 179°; S2-C5-C6-C7 -178°; C5-C6-C7-C8 -71°; C6-C7-C8-C9 173°; C7-C8-C9-C10 -74°", "energy_above_the_lowest_kcal_per_mol": 0.10}
{"conformer": "3", "shape": "C1-S2-C5-C6 -178°; S2-C5-C6-C7 -177°; C5-C6-C7-C8 -178°; C6-C7-C8-C9 -179°; C7-C8-C9-C10 -71°", "energy_above_the_lowest_kcal_per_mol": 0.14}
{"conformer": "4", "shape": "C1-S2-C5-C6 -166°; S2-C5-C6-C7 -67°; C5-C6-C7-C8 -175°; C6-C7-C8-C9 -179°; C7-C8-C9-C10 -179°", "energy_above_the_lowest_kcal_per_mol": 0.66}
{"conformer": "5", "shape": "C1-S2-C5-C6 -180°; S2-C5-C6-C7 180°; C5-C6-C7-C8 -180°; C6-C7-C8-C9 180°; C7-C8-C9-C10 67°", "energy_above_the_lowest_kcal_per_mol": 0.89}

**CS(=O)(=O)CCCCCCc1ccccc1**

{"conformer": "1", "shape": "C1-S2-C5-C6 74°; S2-C5-C6-C7 83°; C5-C6-C7-C8 72°; C6-C7-C8-C9 -172°; C7-C8-C9-C10 66°", "energy_above_the_lowest_kcal_per_mol": 0.00}
{"conformer": "2", "shape": "C1-S2-C5-C6 -68°; S2-C5-C6-C7 -176°; C5-C6-C7-C8 178°; C6-C7-C8-C9 60°; C7-C8-C9-C10 59°", "energy_above_the_lowest_kcal_per_mol": 0.56}
{"conformer": "3", "shape": "C1-S2-C5-C6 175°; S2-C5-C6-C7 78°; C5-C6-C7-C8 -174°; C6-C7-C8-C9 173°; C7-C8-C9-C10 -62°", "energy_above_the_lowest_kcal_per_mol": 0.74}
{"conformer": "4", "shape": "C1-S2-C5-C6 -179°; S2-C5-C6-C7 -174°; C5-C6-C7-C8 -63°; C6-C7-C8-C9 -179°; C7-C8-C9-C10 -62°", "energy_above_the_lowest_kcal_per_mol": 1.05}
{"conformer": "5", "shape": "C1-S2-C5-C6 -180°; S2-C5-C6-C7 180°; C5-C6-C7-C8 -180°; C6-C7-C8-C9 -180°; C7-C8-C9-C10 -180°", "energy_above_the_lowest_kcal_per_mol": 1.13}

**CSCCCCCBr**

{"conformer": "1", "shape": "C1-S2-C3-C4 71°; S2-C3-C4-C5 178°; C3-C4-C5-C6 -178°; C4-C5-C6-C7 179°; C5-C6-C7-Br8 67°", "energy_above_the_lowest_kcal_per_mol": 0.00}
{"conformer": "2", "shape": "C1-S2-C3-C4 67°; S2-C3-C4-C5 62°; C3-C4-C5-C6 178°; C4-C5-C6-C7 179°; C5-C6-C7-Br8 179°", "energy_above_the_lowest_kcal_per_mol": 0.05}
{"conformer": "3", "shape": "C1-S2-C3-C4 -71°; S2-C3-C4-C5 -67°; C3-C4-C5-C6 175°; C4-C5-C6-C7 56°; C5-C6-C7-Br8 60°", "energy_above_the_lowest_kcal_per_mol": 0.06}
{"conformer": "4", "shape": "C1-S2-C3-C4 -180°; S2-C3-C4-C5 -179°; C3-C4-C5-C6 179°; C4-C5-C6-C7 -179°; C5-C6-C7-Br8 -66°", "energy_above_the_lowest_kcal_per_mol": 0.16}
{"conformer": "5", "shape": "C1-S2-C3-C4 -180°; S2-C3-C4-C5 -180°; C3-C4-C5-C6 -179°; C4-C5-C6-C7 180°; C5-C6-C7-Br8 -180°", "energy_above_the_lowest_kcal_per_mol": 0.40}